## Calculated vibrations of CC(=O)Oc1cc(C=O)no1, C6H5NO4 (gas phase, harmonic)

Frequencies (harmonic, cm-1): 39, 69, 94, 112, 128, 214, 219, 339, 386, 389, 496, 583, 610, 657, 694, 728, 798, 823, 913, 979, 1010, 1012, 1020, 1050, 1072, 1159, 1229, 1319, 1388, 1413, 1480, 1486, 1486, 1520, 1634, 1764, 1850, 2996, 3070, 3146, 3190, 3334
Zero-point energy: 68.5 kcal/mol
Entropy at 298.15 K (vibrations below 60 cm^-1 counted as 60): 421.6 J/(mol K)
Rotational constants (GHz): 2.817, 0.612, 0.504